# Calculated electron affinities of radicals (isolated molecules, 298.15 K, from a machine-learned potential, ±2 kJ/mol)

radical: anion | electron affinity (kJ/mol)
[NH]c1noc(S(=O)(=O)CC(F)F)n1: [NH-]c1noc(S(=O)(=O)CC(F)F)n1 | 303
Nc1noc(S(=O)(=O)[CH]C(F)F)n1: Nc1noc(S(=O)(=O)[CH-]C(F)F)n1 | 355